# Computed conformers (isolated molecules, atoms numbered as in the SMILES, hydrogens last, ±0.4 kJ/mol)

## CS(=O)(=O)[P@H]CS

conformer,shape,ΔE (kJ/mol)
1,C1-S2-P5-C6 -104°; S2-P5-C6-S7 73°; P5-C6-S7-H14 -84°,0.0
2,C1-S2-P5-C6 180°; S2-P5-C6-S7 88°; P5-C6-S7-H14 -63°,4.4
3,C1-S2-P5-C6 -95°; S2-P5-C6-S7 -158°; P5-C6-S7-H14 69°,5.6
4,C1-S2-P5-C6 -178°; S2-P5-C6-S7 -168°; P5-C6-S7-H14 -63°,6.1
5,C1-S2-P5-C6 -93°; S2-P5-C6-S7 -73°; P5-C6-S7-H14 62°,6.5

## CS(=O)(=O)[P@H]Cc1ccco1

conformer,shape,ΔE (kJ/mol)
1,C1-S2-P5-C6 -96°; S2-P5-C6-C7 78°; P5-C6-C7-C8 -106°,0.0
2,C1-S2-P5-C6 74°; S2-P5-C6-C7 -55°; P5-C6-C7-C8 116°,2.1
3,C1-S2-P5-C6 -152°; S2-P5-C6-C7 -64°; P5-C6-C7-C8 102°,8.6
4,C1-S2-P5-C6 178°; S2-P5-C6-C7 -168°; P5-C6-C7-C8 104°,9.2
5,C1-S2-P5-C6 -171°; S2-P5-C6-C7 99°; P5-C6-C7-C8 -90°,10.4

## CS(=O)(=O)[P@H]Cc1cccs1

conformer,shape,ΔE (kJ/mol)
1,C1-S2-P5-C6 -93°; S2-P5-C6-C7 74°; P5-C6-C7-C8 -111°,0.0
2,C1-S2-P5-C6 -91°; S2-P5-C6-C7 76°; P5-C6-C7-C8 58°,3.4
3,C1-S2-P5-C6 75°; S2-P5-C6-C7 -54°; P5-C6-C7-C8 107°,4.3
4,C1-S2-P5-C6 -96°; S2-P5-C6-C7 -156°; P5-C6-C7-C8 91°,10.0
5,C1-S2-P5-C6 -178°; S2-P5-C6-C7 -163°; P5-C6-C7-C8 95°,10.1

## C[S@](=O)C[P@H]C(F)F

conformer,shape,ΔE (kJ/mol)
1,C1-S2-C4-P5 75°; S2-C4-P5-C6 74°; C4-P5-C6-F7 67°,0.0
2,C1-S2-C4-P5 165°; S2-C4-P5-C6 -86°; C4-P5-C6-F7 -47°,0.5
3,C1-S2-C4-P5 168°; S2-C4-P5-C6 53°; C4-P5-C6-F7 180°,3.1
4,C1-S2-C4-P5 172°; S2-C4-P5-C6 85°; C4-P5-C6-F7 -44°,7.5
5,C1-S2-C4-P5 170°; S2-C4-P5-C6 82°; C4-P5-C6-F7 -166°,12.2

## C[S@](=O)C[P@@H]C(F)F

conformer,shape,ΔE (kJ/mol)
1,C1-S2-C4-P5 71°; S2-C4-P5-C6 83°; C4-P5-C6-F7 161°,0.0
2,C1-S2-C4-P5 171°; S2-C4-P5-C6 -74°; C4-P5-C6-F7 -68°,2.4
3,C1-S2-C4-P5 168°; S2-C4-P5-C6 -176°; C4-P5-C6-F7 -72°,9.9
4,C1-S2-C4-P5 172°; S2-C4-P5-C6 -170°; C4-P5-C6-F7 -69°,12.5
5,C1-S2-C4-P5 -74°; S2-C4-P5-C6 -175°; C4-P5-C6-F7 45°,13.5

## C[S@](=O)C[P@H]C=O

conformer,shape,ΔE (kJ/mol)
1,C1-S2-C4-P5 82°; S2-C4-P5-C6 67°; C4-P5-C6-O7 47°,0.0
2,C1-S2-C4-P5 176°; S2-C4-P5-C6 68°; C4-P5-C6-O7 29°,0.3
3,C1-S2-C4-P5 72°; S2-C4-P5-C6 -177°; C4-P5-C6-O7 31°,4.3
4,C1-S2-C4-P5 169°; S2-C4-P5-C6 -88°; C4-P5-C6-O7 -142°,10.1